## Electron affinities of radicals, calculated (gas phase, 298.15 K, from a machine-learned potential, ±0.5 kcal/mol)

radical                       anion                          electron affinity (kcal/mol)
CC(C)[CH]S(=O)(=O)NCC1CC1     CC(C)[CH-]S(=O)(=O)NCC1CC1     44.6
CC(C)[CH]S(=O)(=O)NCC(C)(C)C  CC(C)[CH-]S(=O)(=O)NCC(C)(C)C  46.6
CC(C)CS(=O)(=O)N[CH]C#N       CC(C)CS(=O)(=O)N[CH-]C#N       50.5
CC(C)CS(=O)(=O)N[CH]C(=O)O    CC(C)CS(=O)(=O)N[CH-]C(=O)O    53.3
CC(C)[CH]S(=O)(=O)NCC#N       CC(C)[CH-]S(=O)(=O)NCC#N       56.2
CC(C)[CH]S(=O)(=O)NCC(=O)O    CC(C)[CH-]S(=O)(=O)NCC(=O)O    60.5
CC(C)CS(=O)(=O)[N]CC1CC1      CC(C)CS(=O)(=O)[N-]CC1CC1      68.4
CC(C)CS(=O)(=O)[N]CC(C)(C)C   CC(C)CS(=O)(=O)[N-]CC(C)(C)C   68.7
CC(C)CS(=O)(=O)[N]CC#N        CC(C)CS(=O)(=O)[N-]CC#N        83.9
CC(C)CS(=O)(=O)[N]CC(=O)O     CC(C)CS(=O)(=O)[N-]CC(=O)O     86.6